**Computed effects of one substituent (gas phase, 298.15 K, machine-learned potential, ±0.5 kcal/mol)**

Bond dissociation enthalpy

substituent: molecule | product | bond dissociation enthalpy (kcal/mol)
- trifluoromethoxy: O=C(COC(F)(F)F)OC(=O)CC(F)F | O=[C]COC(F)(F)F + [O]C(=O)CC(F)F | 91.2
- H: CC(=O)OC(=O)CC(F)F | C[C]=O + [O]C(=O)CC(F)F | 91.2
- tert-butyl: CC(C)(C)CC(=O)OC(=O)CC(F)F | CC(C)(C)C[C]=O + [O]C(=O)CC(F)F | 91.2
- propynyl: CC#CCC(=O)OC(=O)CC(F)F | CC#CC[C]=O + [O]C(=O)CC(F)F | 92.0
- 4-methylphenyl: Cc1ccc(CC(=O)OC(=O)CC(F)F)cc1 | Cc1ccc(C[C]=O)cc1 + [O]C(=O)CC(F)F | 93.0

- 2-furyl: C#CCCN(C=O)Cc1ccco1 | C#CCCN([CH]c1ccco1)C=O + [H] | 82.0
- 4-aminophenyl: C#CCCN(C=O)Cc1ccc(N)cc1 | C#CCCN([CH]c1ccc(N)cc1)C=O + [H] | 85.5
- allyl: C#CCCN(C=O)CCC=C | C#CCCN([CH]CC=C)C=O + [H] | 94.7
- aminomethyl: C#CCCN(C=O)CCN | C#CCCN([CH]CN)C=O + [H] | 95.1
- difluoromethyl: C#CCCN(C=O)CC(F)F | C#CCCN([CH]C(F)F)C=O + [H] | 96.2

Deprotonation enthalpy

substituent: molecule | product | deprotonation enthalpy (kcal/mol)
- nitro: CC(C)(C)c1cc([N+](=O)[O-])[nH]n1 | CC(C)(C)c1cc([N+](=O)[O-])[n-]n1 | 331.9
- hydroxymethyl: CC(C)(C)c1cc(CO)[nH]n1 | CC(C)(C)c1cc(CO)[n-]n1 | 345.3
- vinyl: C=Cc1cc(C(C)(C)C)n[nH]1 | C=Cc1cc(C(C)(C)C)n[n-]1 | 347.6
- aminomethyl: CC(C)(C)c1cc(CN)[nH]n1 | CC(C)(C)c1cc(CN)[n-]n1 | 350.6
- amino: CC(C)(C)c1cc(N)[nH]n1 | CC(C)(C)c1cc(N)[n-]n1 | 351.8